**Heats of reaction (computed, gas phase, 298.15 K, ±4 kJ/mol)**

| reaction | type | ΔH (kJ/mol) | ΔG (kJ/mol) |
| --- | --- | --- | --- |
| COc1cccc(C(=O)OCS(C)(=O)=O)c1 + ClCl → COc1cccc(C(=O)OCS(C)(=O)=O)c1Cl + Cl | chlorination of the aromatic ring | -91.4 | -88.7 |